## Reaction thermochemistry, calculated (gas phase, 298.15 K, ±4 kJ/mol)

reaction	type	reaction enthalpy (kJ/mol)	ΔG (kJ/mol)	log10 K
N#Cc1nc(CN)cc(C(F)(F)F)n1 + ClCl → N#Cc1nc(C(N)Cl)cc(C(F)(F)F)n1 + Cl	chlorination of a saturated carbon	-133.1	-128.6	22.5
CC(=O)Oc1ccc([N+](=O)[O-])[nH]1 + O[N+](=O)[O-] → CC(=O)Oc1[nH]c([N+](=O)[O-])cc1[N+](=O)[O-] + O	nitration of the aromatic ring with nitric acid	-105.3	-98.1	17.2
COC(CSC)=NCc1ccc(C#N)cc1 + O[N+](=O)[O-] → COC(CSC)=NCc1ccc(C#N)cc1[N+](=O)[O-] + O	nitration of the aromatic ring with nitric acid	-113.1	-103.7	18.2
COC(=O)C1CCC(OC)C1 + ClCl → COC(=O)C1CCC(OCCl)C1 + Cl	chlorination of a saturated carbon	-135.1	-133.5	23.4